Calculated geometry (isolated molecules, Å, at the energy minimum)

29
C11H16O2
H 1.546 -0.002 0.426
O -1.983 -1.019 -0.843
C -0.453 0.788 -1.408
H -1.504 -3.284 2.580
C -0.904 1.798 -0.339
H 0.197 -3.568 2.914
H -0.672 -2.261 3.768
O -0.325 -0.626 1.874
C -0.562 -2.792 2.828
C 0.218 -2.439 0.414
H 2.493 -0.796 -0.836
H 1.321 0.407 -2.589
H -0.378 1.602 0.596
C -0.673 3.207 -0.781
C 0.403 -1.438 -0.709
H 0.737 3.756 0.683
C 1.070 0.706 -1.569
C -0.225 -1.824 1.725
H -1.966 1.629 -0.152
C -0.852 -0.613 -0.969
C 1.512 -0.392 -0.590
C 0.169 4.054 -0.189
H 0.305 5.062 -0.552
H 0.565 -1.996 -1.639
H 1.554 1.663 -1.378
H -0.538 -3.178 0.135
H 1.138 -3.000 0.598
H -0.965 1.021 -2.344
H -1.227 3.536 -1.655
SMILES: C=CC[C@H]1CC[C@@H](CC(C)=O)C1=O

19
C8H7NO2S
H 0.871 -1.955 3.320
C -1.555 1.130 -3.254
S 1.242 -0.225 1.831
O 2.583 -0.603 1.502
C -0.695 1.020 0.359
C 0.235 -0.034 -2.059
C 0.411 0.177 0.320
C -1.348 1.334 -0.824
H 0.587 -0.422 -3.003
H -1.019 1.436 1.302
H -2.205 1.990 -0.823
H -0.653 -1.425 2.553
H 1.766 -0.974 -0.873
C 0.392 -1.670 2.386
O 0.979 0.827 2.766
H 0.503 -2.456 1.645
C -0.883 0.803 -2.029
N -2.096 1.393 -4.243
C 0.886 -0.348 -0.876
SMILES: CS(=O)(=O)c1ccc(C#N)cc1